# Conformers of CCC(=O)NCC(=O)OC (calculated, isolated molecules, atoms numbered as in the SMILES, hydrogens last, ±0.4 kJ/mol)

conformer: shape, ΔE (kJ/mol)
1: C1-C2-C3-O4 38°; C2-C3-N5-C6 -177°; C3-N5-C6-C7 179°; N5-C6-C7-O8 -2°; C6-C7-O9-C10 180°, 0.0
2: C1-C2-C3-O4 28°; C2-C3-N5-C6 -173°; C3-N5-C6-C7 166°; N5-C6-C7-O8 -2°; C6-C7-O9-C10 179°, 0.2
3: C1-C2-C3-O4 1°; C2-C3-N5-C6 -180°; C3-N5-C6-C7 179°; N5-C6-C7-O8 0°; C6-C7-O9-C10 180°, 0.4
4: C1-C2-C3-O4 -11°; C2-C3-N5-C6 165°; C3-N5-C6-C7 -78°; N5-C6-C7-O8 -8°; C6-C7-O9-C10 179°, 3.4
5: C1-C2-C3-O4 15°; C2-C3-N5-C6 -169°; C3-N5-C6-C7 70°; N5-C6-C7-O8 -170°; C6-C7-O9-C10 -179°, 8.9